Electron affinities of radicals, computed (gas phase, 298.15 K, ±3 kJ/mol):

radical: anion, electron affinity (kJ/mol)
CN(C)COC(=O)[C](N)C(C)(C)C: CN(C)COC(=O)[C-](N)C(C)(C)C, 106
C[N]c1ccc(C)s1: C[N-]c1ccc(C)s1, 126
CN(C)COC(=O)C([NH])C(C)(C)C: CN(C)COC(=O)C([NH-])C(C)(C)C, 140
[NH]CC1CC(C(N)=O)OC1=O: [NH-]CC1CC(C(N)=O)OC1=O, 143
N#C[CH]C1CCC1c1ccccc1: N#C[CH-]C1CCC1c1ccccc1, 162
NCC1C[C](C(N)=O)OC1=O: NCC1C[C-](C(N)=O)OC1=O, 163
NC[C]1CC(C(N)=O)OC1=O: NC[C-]1CC(C(N)=O)OC1=O, 208
NC(=O)C1CC(c2ccccc2)C[CH]C1=O: NC(=O)C1CC(c2ccccc2)C[CH-]C1=O, 227
O=C(O)[CH]NS(=O)(=O)CCc1ccccc1: O=C(O)[CH-]NS(=O)(=O)CCc1ccccc1, 243
O=C1NC(c2ccncc2)[C]1OC(F)(F)F: O=C1NC(c2ccncc2)[C-]1OC(F)(F)F, 245
NC(=O)[C]1CC(c2ccccc2)CCC1=O: NC(=O)[C-]1CC(c2ccccc2)CCC1=O, 260
O=C(O)[CH]C=CC(=O)Cc1ccccc1: O=C(O)[CH-]C=CC(=O)Cc1ccccc1, 266
O=C(O)CNS(=O)(=O)[CH]Cc1ccccc1: O=C(O)CNS(=O)(=O)[CH-]Cc1ccccc1, 266
O=C([CH]c1ccccc1)C=CCC(=O)O: O=C(C=CCC(=O)O)[CH-]c1ccccc1, 283
O=C([N]CF)NCCl: O=C([N-]CF)NCCl, 319
[NH]C(=O)C1CC(c2ccccc2)CCC1=O: [NH-]C(=O)C1CC(c2ccccc2)CCC1=O, 323
[NH]C(=O)C1CC(CN)C(=O)O1: [NH-]C(=O)C1CC(CN)C(=O)O1, 324
O=C1[N]C(c2ccncc2)C1OC(F)(F)F: O=C1[N-]C(c2ccncc2)C1OC(F)(F)F, 365
O=C(O)C[N]S(=O)(=O)CCc1ccccc1: O=C(O)C[N-]S(=O)(=O)CCc1ccccc1, 366
[O]C(=O)CC=CC(=O)Cc1ccccc1: O=C([O-])CC=CC(=O)Cc1ccccc1, 388
[O]C(=O)CNS(=O)(=O)CCc1ccccc1: O=C([O-])CNS(=O)(=O)CCc1ccccc1, 415